**Computed bond strengths (gas phase, 298.15 K, from a machine-learned potential, ±2 kJ/mol)**

C=Cc1ccc2cc(N)oc2c1:

bond: radicals formed; bond dissociation enthalpy (kJ/mol)
- C-C: [CH]=C (vinyl radical) + Nc1cc2cc[c]cc2o1; 488
- C-N: C=Cc1ccc2c[c]oc2c1 + [NH2] (amino radical); 473
- C-H: [CH]=Cc1ccc2cc(N)oc2c1 + [H] (hydrogen atom); 465
- C-H: C=[C]c1ccc2cc(N)oc2c1 + [H] (hydrogen atom); 430
- C-H: C=Cc1[c]cc2cc(N)oc2c1 + [H] (hydrogen atom); 471
- C-H: C=Cc1c[c]c2cc(N)oc2c1 + [H] (hydrogen atom); 474
- C-H: C=Cc1ccc2[c]c(N)oc2c1 + [H] (hydrogen atom); 506
- N-H: C=Cc1ccc2cc([NH])oc2c1 + [H] (hydrogen atom); 330
- C-H: C=Cc1[c]c2oc(N)cc2cc1 + [H] (hydrogen atom); 479

NCC(=O)c1cccc(Cl)c1:

- C-N: [NH2] (amino radical) + [CH2]C(=O)c1cccc(Cl)c1; 337
- C-C: [CH2]N + O=[C]c1cccc(Cl)c1; 326
- C-C: NC[C]=O + Clc1c[c]ccc1; 406
- C-Cl: NCC(=O)c1c[c]ccc1 + [Cl] (chlorine atom); 403
- N-H: [NH]CC(=O)c1cccc(Cl)c1 + [H] (hydrogen atom); 420
- C-H: N[CH]C(=O)c1cccc(Cl)c1 + [H] (hydrogen atom); 314
- C-H: NCC(=O)c1[c]ccc(Cl)c1 + [H] (hydrogen atom); 470
- C-H: NCC(=O)c1c[c]cc(Cl)c1 + [H] (hydrogen atom); 472
- C-H: NCC(=O)c1cc[c]c(Cl)c1 + [H] (hydrogen atom); 480
- C-H: NCC(=O)c1[c]c(Cl)ccc1 + [H] (hydrogen atom); 474

C#CC(CBr)c1nnsn1:

- C-C: [C]#C + BrC[CH]c1nnsn1; 461
- C-C: C#C[CH]c1nnsn1 + [CH2]Br; 295
- C-Br: C#CC([CH2])c1nnsn1 + [Br] (bromine atom); 302
- C-C: C#C[CH]CBr + [c]1nnsn1; 395
- C-H: [C]#CC(CBr)c1nnsn1 + [H] (hydrogen atom); 561
- C-H: C#C[C](CBr)c1nnsn1 + [H] (hydrogen atom); 336
- C-H: C#CC([CH]Br)c1nnsn1 + [H] (hydrogen atom); 421

NCC=CC(C=O)c1ccco1:

- C-N: [NH2] (amino radical) + [CH2]C=CC(C=O)c1ccco1; 296
- C-C: [CH2]N + [CH]=CC(C=O)c1ccco1; 395
- C-C: [CH]=CCN + O=C[CH]c1ccco1; 324
- C-C: NCC=C[CH]c1ccco1 + [CH]=O (formyl radical); 241
- C-C: NCC=C[CH]C=O + [c]1ccco1; 374
- N-H: [NH]CC=CC(C=O)c1ccco1 + [H] (hydrogen atom); 421
- C-H: N[CH]C=CC(C=O)c1ccco1 + [H] (hydrogen atom); 317
- C-H: NC[C]=CC(C=O)c1ccco1 + [H] (hydrogen atom); 455
- C-H: NCC=[C]C(C=O)c1ccco1 + [H] (hydrogen atom); 460
- C-H: NCC=C[C](C=O)c1ccco1 + [H] (hydrogen atom); 299
- C-H: NCC=CC([C]=O)c1ccco1 + [H] (hydrogen atom); 377
- C-H: NCC=CC(C=O)c1[c]cco1 + [H] (hydrogen atom); 502
- C-H: NCC=CC(C=O)c1c[c]co1 + [H] (hydrogen atom); 502
- C-H: NCC=CC(C=O)c1cc[c]o1 + [H] (hydrogen atom); 502

CC(=O)NC(CO)CCCc1ccccc1:

- C-C: [CH3] (methyl radical) + O=[C]NC(CO)CCCc1ccccc1; 371
- C-N: C[C]=O (acetyl radical) + [NH]C(CO)CCCc1ccccc1; 402
- C-N: CC([NH])=O + OC[CH]CCCc1ccccc1; 404
- C-C: CC(=O)N[CH]CCCc1ccccc1 + [CH2]O; 340
- C-O: [CH2]C(CCCc1ccccc1)NC(C)=O + [OH] (hydroxyl radical); 396
- C-C: CC(=O)N[CH]CO + [CH2]CCc1ccccc1; 347
- C-C: [CH2]C(CO)NC(C)=O + [CH2]Cc1ccccc1; 374
- C-C: [CH2]CC(CO)NC(C)=O + [CH2]c1ccccc1 (benzyl radical); 320
- C-C: [CH2]CCC(CO)NC(C)=O + [c]1ccccc1 (phenyl radical); 430
- C-H: [CH2]C(=O)NC(CO)CCCc1ccccc1 + [H] (hydrogen atom); 406
- N-H: CC(=O)[N]C(CO)CCCc1ccccc1 + [H] (hydrogen atom); 441
- C-H: CC(=O)N[C](CO)CCCc1ccccc1 + [H] (hydrogen atom); 376
- C-H: CC(=O)NC([CH]O)CCCc1ccccc1 + [H] (hydrogen atom); 382
- O-H: CC(=O)NC(C[O])CCCc1ccccc1 + [H] (hydrogen atom); 433
- C-H: CC(=O)NC([CH]CCc1ccccc1)CO + [H] (hydrogen atom); 417
- C-H: CC(=O)NC(CO)C[CH]Cc1ccccc1 + [H] (hydrogen atom); 402
- C-H: CC(=O)NC(CO)CC[CH]c1ccccc1 + [H] (hydrogen atom); 360
- C-H: CC(=O)NC(CO)CCCc1[c]cccc1 + [H] (hydrogen atom); 470
- C-H: CC(=O)NC(CO)CCCc1c[c]ccc1 + [H] (hydrogen atom); 467
- C-H: CC(=O)NC(CO)CCCc1cc[c]cc1 + [H] (hydrogen atom); 473

NC(=O)N1CCOC(CO)C1:

- C-N: [NH2] (amino radical) + O=[C]N1CCOC(CO)C1; 399
- C-N: N[C]=O + OCC1C[N]CCO1; 371
- C-C: NC(=O)N1C[CH]OCC1 + [CH2]O; 365
- C-O: [CH2]C1CN(C(N)=O)CCO1 + [OH] (hydroxyl radical); 403
- N-H: [NH]C(=O)N1CCOC(CO)C1 + [H] (hydrogen atom); 448
- C-H: NC(=O)N1[CH]COC(CO)C1 + [H] (hydrogen atom); 389
- C-H: NC(=O)N1C[CH]OC(CO)C1 + [H] (hydrogen atom); 409
- C-H: NC(=O)N1CCO[C](CO)C1 + [H] (hydrogen atom); 406
- C-H: NC(=O)N1CCOC([CH]O)C1 + [H] (hydrogen atom); 400
- O-H: NC(=O)N1CCOC(C[O])C1 + [H] (hydrogen atom); 447
- C-H: NC(=O)N1[CH]C(CO)OCC1 + [H] (hydrogen atom); 388

CC(=O)N(C)CCN:

- C-C: [CH3] (methyl radical) + CN([C]=O)CCN; 361
- C-N: C[C]=O (acetyl radical) + C[N]CCN; 376
- C-N: CC(=O)[N]CCN + [CH3] (methyl radical); 369
- C-N: C[N]C(C)=O + [CH2]CN; 380
- C-C: [CH2]N(C)C(C)=O + [CH2]N; 314
- C-N: [CH2]CN(C)C(C)=O + [NH2] (amino radical); 366
- C-H: [CH2]C(=O)N(C)CCN + [H] (hydrogen atom); 416
- C-H: [CH2]N(CCN)C(C)=O + [H] (hydrogen atom); 385
- C-H: CC(=O)N(C)[CH]CN + [H] (hydrogen atom); 391
- C-H: CC(=O)N(C)C[CH]N + [H] (hydrogen atom); 378
- N-H: CC(=O)N(C)CC[NH] + [H] (hydrogen atom); 416

C=CCC=CCN(C)C:

- C-C: [CH]=C (vinyl radical) + [CH2]C=CCN(C)C; 359
- C-C: [CH2]C=C (allyl radical) + [CH]=CCN(C)C; 362
- C-C: [CH]=CCC=C + [CH2]N(C)C; 390
- C-N: [CH2]C=CCC=C + C[N]C; 273
- C-N: C=CCC=CC[N]C + [CH3] (methyl radical); 332
- C-H: [CH]=CCC=CCN(C)C + [H] (hydrogen atom); 465
- C-H: C=[C]CC=CCN(C)C + [H] (hydrogen atom); 451
- C-H: C=C[CH]C=CCN(C)C + [H] (hydrogen atom); 323
- C-H: C=CC[C]=CCN(C)C + [H] (hydrogen atom); 455
- C-H: C=CCC=[C]CN(C)C + [H] (hydrogen atom); 458
- C-H: C=CCC=C[CH]N(C)C + [H] (hydrogen atom); 334
- C-H: [CH2]N(C)CC=CCC=C + [H] (hydrogen atom); 392